Geometry, calculated (isolated molecules, Å, at the energy minimum)

**N#Cc1ccc(CSC(=O)C[C@@H]2CO2)cc1, C12H11NO2S**

Rotational constants (GHz): 1.399, 0.178, 0.168

27
C12H11NO2S
C -4.210 -2.390 1.261
H -4.491 -2.090 0.259
H 3.646 1.316 1.161
C 1.453 0.175 -1.169
H 1.956 -0.466 0.813
H 0.623 -1.765 -0.750
C 0.431 -0.901 -1.383
C -2.628 -0.358 1.369
C 1.703 1.115 -2.170
C -3.237 -1.585 1.995
H -2.639 -2.065 2.760
H -3.320 0.070 0.645
S -1.256 -0.349 -1.007
H 2.833 2.845 -2.757
O -4.625 -1.490 2.296
H 0.405 -1.217 -2.424
H -4.325 -3.439 1.497
C 2.156 0.255 0.033
N 5.107 4.052 -0.419
O -0.398 -1.228 1.329
C 4.316 3.221 -0.576
C 2.638 2.120 -1.981
H 1.161 1.059 -3.105
H -2.425 0.388 2.139
C -1.310 -0.716 0.724
C 3.339 2.190 -0.775
C 3.097 1.255 0.233

**CS(=O)(=O)[C@@H]1CC(=O)N(C(N)=O)C1, C6H10N2O4S**

Rotational constants (GHz): 1.341, 0.507, 0.440

23
C6H10N2O4S
H 0.900 1.862 -0.219
C -1.380 -0.489 0.114
H -1.118 -2.238 -1.055
H -0.407 1.655 -1.438
C -0.477 0.220 2.343
C 0.906 -0.885 0.620
H 1.722 -0.210 0.864
H -1.147 -0.766 -2.017
O 1.042 0.025 -3.211
S 1.443 0.232 -1.850
H 1.268 -1.959 -1.252
O 2.832 0.295 -1.504
O -2.535 -0.132 0.235
H 1.094 -1.830 1.129
H -1.809 1.064 3.585
N -0.375 -0.325 1.041
H 1.096 2.507 -1.870
N -1.688 0.716 2.653
O 0.498 0.223 3.063
C 0.718 -1.093 -0.885
C -0.789 -1.198 -1.085
H -2.456 0.617 2.007
C 0.665 1.709 -1.269

**Cc1cccc(S(=O)(=O)NCN)c1, C8H12N2O2S**

Rotational constants (GHz): 1.122, 0.510, 0.424

25
C8H12N2O2S
C -0.011 -1.179 -1.834
H -0.301 3.170 1.180
C -0.345 -0.769 0.521
C 0.482 -0.764 -0.596
H 0.820 -0.180 -3.541
H 2.356 2.100 1.697
C 0.869 -1.154 -3.052
C -1.668 -1.196 0.441
H 0.559 -1.905 -3.775
N 1.697 2.865 1.621
O -0.407 -0.886 3.105
C -1.337 -1.599 -1.913
H -2.281 -1.223 1.330
C 0.413 2.352 1.242
H -3.178 -1.960 -0.870
H -1.158 1.466 2.374
S 0.280 -0.190 2.067
H 0.497 1.907 0.249
H -1.730 -1.933 -2.864
O 1.705 -0.184 1.967
C -2.158 -1.613 -0.788
H 1.644 3.301 2.531
H 1.514 -0.460 -0.488
H 1.908 -1.339 -2.787
N -0.171 1.373 2.184

**C=C[C@@H]1CCC[C@@H](C(C)=O)O1, C9H14O2**

Rotational constants (GHz): 1.581, 0.944, 0.700

25
C9H14O2
C -2.091 -0.370 0.407
C 0.133 -1.365 -0.195
H 2.592 2.690 1.993
H 1.270 -0.477 -3.383
H -0.147 1.183 -0.641
H 0.375 2.984 1.043
C 0.853 2.011 1.032
C 0.041 0.919 0.413
O 0.787 -0.289 0.462
H -1.730 -2.415 -0.215
H 2.552 0.890 1.549
C -1.313 0.747 1.092
H -3.033 -0.555 0.923
C 2.067 1.854 1.553
H 1.615 0.397 -1.861
H -1.138 0.506 2.143
H 0.781 -2.229 -0.022
H -1.859 1.690 1.051
H -1.118 -2.016 1.393
H 2.232 -1.222 -2.080
H -2.336 -0.073 -0.615
C 1.388 -0.569 -2.308
C 0.133 -1.154 -1.715
C -1.248 -1.639 0.377
O -0.807 -1.497 -2.397

**C=C[C@@H]1CCC[C@H](C(C)=O)O1, C9H14O2**

Rotational constants (GHz): 1.608, 0.857, 0.601

25
C9H14O2
C 0.471 0.119 -1.914
O -0.190 0.440 0.393
O 0.834 -1.933 2.765
C -1.734 2.529 -0.455
C 0.689 -0.572 0.847
H -0.085 -2.144 -0.381
H -0.519 -0.258 -2.182
H -2.037 1.968 0.416
H 2.396 -0.650 -1.345
H -1.952 -1.018 1.715
H -1.535 -1.382 3.418
C -0.618 2.223 -1.112
C 0.878 -1.657 -0.208
H 1.440 -1.778 -2.293
C -1.262 -0.815 2.534
H 1.666 -0.132 1.090
C 1.383 -1.030 -1.502
H 0.872 0.647 -2.780
H 1.295 1.521 -0.519
C 0.305 1.102 -0.759
C 0.138 -1.173 2.128
H -0.325 2.794 -1.986
H -1.321 0.254 2.731
H 1.570 -2.404 0.177
H -2.358 3.348 -0.779